**Geometry of CS(=O)(=O)c1cc2c(cn1)[C@@](CN)([N+](=O)[O-])CC2, C10H13N3O4S, computed (isolated molecules, Å, at the energy minimum)**

31
CS(=O)(=O)c1cc2c(cn1)[C@@](CN)([N+](=O)[O-])CC2 C10H13N3O4S
C -4.654 0.466 -0.298
S -3.494 1.726 -0.709
O -3.634 2.794 0.234
O -3.574 1.996 -2.116
C -1.920 0.933 -0.423
C -0.926 1.061 -1.383
C 0.303 0.503 -1.063
C 0.454 -0.150 0.156
C -0.625 -0.253 1.027
N -1.806 0.299 0.742
C 1.865 -0.654 0.316
C 2.503 -0.456 1.681
N 1.846 -1.258 2.704
N 1.915 -2.140 -0.044
O 2.777 -2.822 0.490
O 1.136 -2.537 -0.892
C 2.624 0.085 -0.809
C 1.571 0.452 -1.865
H -4.531 -0.365 -0.987
H -5.633 0.924 -0.416
H -4.483 0.163 0.730
H -1.128 1.572 -2.313
H -0.536 -0.779 1.967
H 2.367 0.599 1.922
H 3.576 -0.642 1.593
H 2.218 -2.198 2.695
H 2.022 -0.871 3.620
H 3.451 -0.507 -1.195
H 3.038 0.992 -0.368
H 1.486 -0.325 -2.626
H 1.792 1.392 -2.368

Rotational constants (GHz): 0.907, 0.209, 0.197